Calculated forces (kcal/mol/Å, ±0.2) and positions (Å), a distorted molecule. Atoms in the order of the SMILES, hydrogens last

CC(=O)NC(N)=S

Energy above the relaxed shape: 11.9 kcal/mol

atom Fx Fy Fz x y z
C1 -0.5 1.1 -0.9 1.855 0.691 0.848
C2 2.1 -13.2 1.1 0.728 -0.178 0.361
O3 1.9 6.4 1.0 0.786 -1.393 0.391
N4 20.2 46.5 9.7 -0.352 0.515 -0.139
C5 -3.9 -166.8 -3.0 -1.516 0.144 -0.692
N6 3.2 74.2 1.9 -1.618 -1.316 -0.747
S7 -31.9 41.4 -14.8 -2.676 1.069 -1.240
H8 0.0 -0.2 0.0 1.531 1.695 1.110
H9 -0.6 0.0 0.3 2.603 0.759 0.058
H10 -0.1 -0.3 0.0 2.313 0.213 1.708
H11 11.8 4.3 5.7 -0.329 1.521 -0.126
H12 0.6 3.1 0.4 -2.455 -1.702 -1.141
H13 -2.8 3.4 -1.2 -0.862 -1.883 -0.387